## Interaction energies of CBr and S=C=S, Br···S (computed, gas phase, molecules kept rigid in the shapes that they have in contact, zero with the same shapes far apart, ±0.1 kcal/mol)

distance (Å)  energy (kcal/mol)
3.66          -1.2
3.86          -1.9
4.06          -2.0
4.26          -1.9
4.46          -1.7
4.76          -1.3
5.06          -1.0
5.56          -0.6
6.06          -0.3
7.06          -0.1
8.06          -0.1
10.06         0.0